Tautomeric equilibria, computed (isolated molecules, 298.15 K, ±0.7 kcal/mol)

| tautomer A | tautomer B | ΔH (A to B) (kcal/mol) | ΔG (A to B) (kcal/mol) | B at equilibrium (%) |
| --- | --- | --- | --- | --- |
| C=C(O)Oc1ccc2nc(C(C)(C)C)[nH]c2c1 | CC(=O)Oc1ccc2nc(C(C)(C)C)[nH]c2c1 | -24.1 | -24.7 | >99 |
| C=C(O)Oc1ccc2[nH]c(C(C)(C)C)nc2c1 | CC(=O)Oc1ccc2nc(C(C)(C)C)[nH]c2c1 | -24.1 | -24.8 | >99 |
| CC(=O)Oc1ccc2[nH]c(C(C)(C)C)nc2c1 | CC(=O)Oc1ccc2nc(C(C)(C)C)[nH]c2c1 | 0.0 | -0.1 | 55 |
| C=C(O)Oc1ccc2c(c1)=NC(C(C)=O)N=2 | CC(=O)Oc1ccc2nc(C(C)=O)[nH]c2c1 | -60.1 | -60.6 | >99 |
| C=C(O)Oc1ccc2c(c1)=NC(=C(C)O)N=2 | CC(=O)Oc1ccc2nc(C(C)=O)[nH]c2c1 | -46.3 | -47.5 | >99 |
| C=C(O)Oc1ccc2nc(C(=C)O)[nH]c2c1 | CC(=O)Oc1ccc2nc(C(C)=O)[nH]c2c1 | -36.0 | -37.5 | >99 |
| C=C(O)c1nc2ccc(OC(C)=O)cc2[nH]1 | CC(=O)Oc1ccc2nc(C(C)=O)[nH]c2c1 | -10.7 | -11.6 | >99 |
| CC(=O)Oc1ccc2[nH]c(C(C)C)nc2c1 | CC(=O)Oc1ccc2nc(C(C)C)[nH]c2c1 | 0.0 | 0.0 | 52 |
| C=C(O)Oc1ccc2nc(C(C)C)[nH]c2c1 | CC(=O)Oc1ccc2nc(C(C)C)[nH]c2c1 | -24.0 | -24.5 | >99 |
| CC(=O)Oc1ccc2c(c1)NC(=C(C)C)N2 | CC(=O)Oc1ccc2nc(C(C)C)[nH]c2c1 | -20.8 | -19.2 | >99 |
| C=C(O)Oc1ccc2c(c1)NC(=C(C)C)N2 | CC(=O)Oc1ccc2nc(C(C)C)[nH]c2c1 | -44.9 | -43.8 | >99 |
| C=C(O)Oc1ccc2nc(C(F)(F)F)[nH]c2c1 | CC(=O)Oc1ccc2nc(C(F)(F)F)[nH]c2c1 | -24.5 | -25.0 | >99 |
| C=C(O)Oc1ccc2[nH]c(C(F)(F)F)nc2c1 | CC(=O)Oc1ccc2nc(C(F)(F)F)[nH]c2c1 | -24.6 | -25.1 | >99 |
| CC(=O)Oc1ccc2[nH]c(C(F)(F)F)nc2c1 | CC(=O)Oc1ccc2nc(C(F)(F)F)[nH]c2c1 | -0.2 | -0.2 | 58 |
| C=C1Nc2ccc(OC(=C)O)cc2N1 | CC(=O)Oc1ccc2nc(C)[nH]c2c1 | -45.0 | -45.3 | >99 |
| C=C(O)Oc1ccc2nc(C)[nH]c2c1 | CC(=O)Oc1ccc2nc(C)[nH]c2c1 | -24.1 | -24.6 | >99 |
| C=C1Nc2ccc(OC(C)=O)cc2N1 | CC(=O)Oc1ccc2nc(C)[nH]c2c1 | -20.9 | -20.9 | >99 |
| C=C(O)Oc1ccc2[nH]c(C)nc2c1 | CC(=O)Oc1ccc2nc(C)[nH]c2c1 | -24.3 | -24.7 | >99 |
| CC(=O)Oc1ccc2[nH]c(Cl)nc2c1 | CC(=O)Oc1ccc2nc(Cl)[nH]c2c1 | -0.1 | -0.1 | 56 |
| C=C(O)Oc1ccc2[nH]c(Cl)nc2c1 | CC(=O)Oc1ccc2nc(Cl)[nH]c2c1 | -24.5 | -24.9 | >99 |
| C=C(O)Oc1ccc2nc(Cl)[nH]c2c1 | CC(=O)Oc1ccc2nc(Cl)[nH]c2c1 | -24.3 | -24.8 | >99 |
| CC(=O)Oc1ccc2[nH]c(F)nc2c1 | CC(=O)Oc1ccc2nc(F)[nH]c2c1 | -0.1 | -0.1 | 54 |
| C=C(O)Oc1ccc2nc(F)[nH]c2c1 | CC(=O)Oc1ccc2nc(F)[nH]c2c1 | -24.3 | -24.8 | >99 |
| C=C(O)Oc1ccc2[nH]c(F)nc2c1 | CC(=O)Oc1ccc2nc(F)[nH]c2c1 | -24.4 | -24.9 | >99 |
| C=C(O)Oc1ccc2nc(N(C)C)[nH]c2c1 | CC(=O)Oc1ccc2nc(N(C)C)[nH]c2c1 | -24.0 | -24.6 | >99 |
| C=C(O)Oc1ccc2[nH]c(N(C)C)nc2c1 | CC(=O)Oc1ccc2nc(N(C)C)[nH]c2c1 | -24.0 | -24.6 | >99 |
| CC(=O)Oc1ccc2[nH]c(N(C)C)nc2c1 | CC(=O)Oc1ccc2nc(N(C)C)[nH]c2c1 | 0.0 | 0.0 | 49 |
| CC(=O)Oc1ccc2[nH]c(S(C)(=O)=O)nc2c1 | CC(=O)Oc1ccc2nc(S(C)(=O)=O)[nH]c2c1 | -0.1 | -0.1 | 54 |
| C=C(O)Oc1ccc2nc(S(C)(=O)=O)[nH]c2c1 | CC(=O)Oc1ccc2nc(S(C)(=O)=O)[nH]c2c1 | -25.3 | -25.8 | >99 |
| C=C(O)Oc1ccc2[nH]c(S(C)(=O)=O)nc2c1 | CC(=O)Oc1ccc2nc(S(C)(=O)=O)[nH]c2c1 | -24.6 | -25.1 | >99 |
| C=C(O)Oc1ccc2[nH]c([N+](=O)[O-])nc2c1 | CC(=O)Oc1ccc2nc([N+](=O)[O-])[nH]c2c1 | -24.8 | -25.3 | >99 |
| C=C(O)Oc1ccc2nc([N+](=O)[O-])[nH]c2c1 | CC(=O)Oc1ccc2nc([N+](=O)[O-])[nH]c2c1 | -24.6 | -25.1 | >99 |
| CC(=O)Oc1ccc2[nH]c([N+](=O)[O-])nc2c1 | CC(=O)Oc1ccc2nc([N+](=O)[O-])[nH]c2c1 | -0.2 | -0.2 | 59 |
| C=C(O)Oc1nc2cc(C#N)ccc2[nH]1 | CC(=O)Oc1nc2ccc(C#N)cc2[nH]1 | -22.4 | -22.9 | >99 |
| CC(=O)Oc1nc2cc(C#N)ccc2[nH]1 | CC(=O)Oc1nc2ccc(C#N)cc2[nH]1 | 0.0 | -0.1 | 53 |
| C=C(O)Oc1nc2ccc(C#N)cc2[nH]1 | CC(=O)Oc1nc2ccc(C#N)cc2[nH]1 | -22.2 | -23.0 | >99 |
| C=C(O)Oc1nc2ccc(C(C)(C)C)cc2[nH]1 | CC(=O)Oc1nc2ccc(C(C)(C)C)cc2[nH]1 | -21.3 | -22.0 | >99 |
| CC(=O)Oc1nc2cc(C(C)(C)C)ccc2[nH]1 | CC(=O)Oc1nc2ccc(C(C)(C)C)cc2[nH]1 | -0.1 | -0.1 | 54 |
| C=C(O)Oc1nc2cc(C(C)(C)C)ccc2[nH]1 | CC(=O)Oc1nc2ccc(C(C)(C)C)cc2[nH]1 | -20.9 | -21.6 | >99 |